Computed conformers (isolated molecules, atoms numbered as in the SMILES, hydrogens last, ±0.1 kcal/mol):

C#CC[C@@H]1C[C@H]1/C=C\[SiH3]:

| conformer | shape | ΔE (kcal/mol) |
| --- | --- | --- |
| 1 | C2-C3-C4-C5 152°; C5-C6-C7-C8 -150° | 0.00 |
| 2 | C2-C3-C4-C5 37°; C5-C6-C7-C8 113° | 1.05 |
| 3 | C2-C3-C4-C5 35°; C5-C6-C7-C8 -42° | 1.51 |
| 4 | C2-C3-C4-C5 -84°; C5-C6-C7-C8 113° | 1.60 |
| 5 | C2-C3-C4-C5 153°; C5-C6-C7-C8 -43° | 1.76 |

O=C(N[C@@H]1CC[C@@H]2N[C@@H]2C1)c1ccnnc1:

| conformer | shape | ΔE (kcal/mol) |
| --- | --- | --- |
| 1 | O1-C2-N3-C4 1°; C2-N3-C4-C5 -154°; O1-C2-C11-C12 20° | 0.00 |
| 2 | O1-C2-N3-C4 5°; C2-N3-C4-C5 -133°; O1-C2-C11-C12 8°; hydrogen bond N3-H···N8 2.19 Å | 0.53 |
| 3 | O1-C2-N3-C4 2°; C2-N3-C4-C5 -157°; O1-C2-C11-C12 -155° | 0.69 |
| 4 | O1-C2-N3-C4 1°; C2-N3-C4-C5 -78°; O1-C2-C11-C12 -20° | 2.11 |
| 5 | O1-C2-N3-C4 4°; C2-N3-C4-C5 -162°; O1-C2-C11-C12 -22° | 2.37 |

O=C(N[C@@H]1CC[C@@H]2N[C@H]2C1)c1ccnnc1:

| conformer | shape | ΔE (kcal/mol) |
| --- | --- | --- |
| 1 | O1-C2-N3-C4 -1°; C2-N3-C4-C5 -84°; O1-C2-C11-C12 -20° | 0.00 |
| 2 | O1-C2-N3-C4 4°; C2-N3-C4-C5 -162°; O1-C2-C11-C12 -19° | 0.33 |
| 3 | O1-C2-N3-C4 0°; C2-N3-C4-C5 69°; O1-C2-C11-C12 20° | 0.76 |
| 4 | O1-C2-N3-C4 0°; C2-N3-C4-C5 -81°; O1-C2-C11-C12 156° | 0.79 |
| 5 | O1-C2-N3-C4 157°; C2-N3-C4-C5 -106°; O1-C2-C11-C12 -40° | 4.10 |

O=C(N[C@@H]1CC[C@H]2N[C@H]2C1)c1ccnnc1:

| conformer | shape | ΔE (kcal/mol) |
| --- | --- | --- |
| 1 | O1-C2-N3-C4 0°; C2-N3-C4-C5 -79°; O1-C2-C11-C12 -20° | 0.00 |
| 2 | O1-C2-N3-C4 4°; C2-N3-C4-C5 -162°; O1-C2-C11-C12 -19° | 0.39 |
| 3 | O1-C2-N3-C4 0°; C2-N3-C4-C5 -78°; O1-C2-C11-C12 155° | 0.83 |
| 4 | O1-C2-N3-C4 -2°; C2-N3-C4-C5 62°; O1-C2-C11-C12 -154° | 1.57 |
| 5 | O1-C2-N3-C4 1°; C2-N3-C4-C5 -82°; O1-C2-C11-C12 -20° | 2.04 |

Fc1ccc(/C=C/[C@@H]2C[C@@H]2C2CCC2)cc1:

| conformer | shape | ΔE (kcal/mol) |
| --- | --- | --- |
| 1 | C4-C5-C6-C7 164°; C6-C7-C8-C9 -149°; C9-C10-C11-C12 96° | 0.00 |
| 2 | C4-C5-C6-C7 168°; C6-C7-C8-C9 -17°; C9-C10-C11-C12 94° | 0.51 |
| 3 | C4-C5-C6-C7 -12°; C6-C7-C8-C9 -17°; C9-C10-C11-C12 97° | 1.59 |
| 4 | C4-C5-C6-C7 -178°; C6-C7-C8-C9 -16°; C9-C10-C11-C12 98° | 1.68 |

Fc1ccc(/C=C/[C@@H]2C[C@H]2C2CCC2)cc1:

| conformer | shape | ΔE (kcal/mol) |
| --- | --- | --- |
| 1 | C4-C5-C6-C7 163°; C6-C7-C8-C9 -18°; C9-C10-C11-C12 -94° | 0.00 |
| 2 | C4-C5-C6-C7 10°; C6-C7-C8-C9 -16°; C9-C10-C11-C12 -91° | 0.11 |
| 3 | C4-C5-C6-C7 -179°; C6-C7-C8-C9 91°; C9-C10-C11-C12 162° | 0.26 |
| 4 | C4-C5-C6-C7 -15°; C6-C7-C8-C9 85°; C9-C10-C11-C12 161° | 0.41 |
| 5 | C4-C5-C6-C7 21°; C6-C7-C8-C9 98°; C9-C10-C11-C12 143° | 0.76 |